# Reaction energies (computed, gas phase, 298.15 K, ±0.6 kcal/mol)

| reaction | ΔH (kcal/mol) |
| --- | --- |
| NC(=O)C=CC(=O)OCCl + hydrogen chloride, Cl ⇌ COC(=O)C=CC(N)=O + chlorine, ClCl | 27.7 |
| COC(=O)C=CC(=O)O + ammonia, N ⇌ COC(=O)C=CC(N)=O + water, O | -1.7 |
| CC(Cl)C(O)C=CC=O + hydrogen chloride, Cl ⇌ CCC(O)C=CC=O + chlorine, ClCl | 30.9 |
| CCC(O)C=CC(O)O ⇌ CCC(O)C=CC=O + water, O | 3.3 |
| NC(CS)OCB(O)O ⇌ N=C(CS)OCB(O)O + hydrogen, [H][H] | 14.1 |
| CCS + N=COCB(O)O ⇌ N=C(CS)OCB(O)O + methane, C | -7.5 |
| COC(C)(O)c1nsc(S)n1 ⇌ CC(=O)c1nsc(S)n1 + methanol, CO | 10.8 |
| CC(O)(O)c1nsc(S)n1 ⇌ CC(=O)c1nsc(S)n1 + water, O | 6.2 |
| CC1(Br)CC(=O)OC1=O ⇌ CC1=CC(=O)OC1=O + hydrogen bromide, Br | 9.6 |
| CC1C(=O)OC(=O)C1Cl ⇌ CC1=CC(=O)OC1=O + hydrogen chloride, Cl | 4.8 |
| ethanol, CCO + O=C(O)CCl ⇌ O=C(O)C(Cl)CO + methane, C | -7.0 |
| CC(Cl)CO + formic acid, O=CO ⇌ O=C(O)C(Cl)CO + methane, C | -3.9 |
| CCc1onc(O)c1Cl + hydrogen chloride, Cl ⇌ CCc1cc(O)no1 + chlorine, ClCl | 24.5 |
| CCc1onc(O)c1[N+](=O)[O-] + water, O ⇌ CCc1cc(O)no1 + nitric acid, O[N+](=O)[O-] | 27.0 |
| CCCSCBr ⇌ C=CCSCBr + hydrogen, [H][H] | 28.7 |
| CC(Br)CSCBr ⇌ C=CCSCBr + hydrogen bromide, Br | 17.4 |